Geometry (calculated, gas phase, Å, at the energy minimum)

18
C5H10S2Si
H 2.232 2.049 0.051
H -0.857 0.285 -1.208
H -3.013 -0.132 0.924
H 3.347 -1.312 0.977
C -3.342 -2.210 -1.507
H 1.732 0.554 -0.758
C -2.255 -0.516 0.241
C -1.598 0.647 -0.496
C 2.039 0.986 0.195
H 4.031 0.714 2.080
H -2.340 1.223 -1.050
H -3.771 -2.880 -2.210
H -1.504 -1.027 0.844
C -2.859 -1.460 -0.697
Si 3.602 0.129 0.797
H 4.657 0.321 -0.216
S 0.720 0.784 1.414
S -0.825 1.845 0.622
SMILES: C#CCCSSC[SiH3]